# Computed deprotonation enthalpies (isolated molecules, 298.15 K, from a machine-learned potential, ±0.02 eV)

## C#CCNC(=O)O

| ion formed | atom | deprotonation enthalpy (eV) |
| --- | --- | --- |
| C#CCNC(=O)[O-] | O | 14.854 |
| C#CC[N-]C(=O)O | N | 15.279 |
| [C-]#CCNC(=O)O | C | 16.000 |

## O=C(CCO)OCCc1ccccc1

| ion formed | atom | deprotonation enthalpy (eV) |
| --- | --- | --- |
| O=C([CH-]CO)OCCc1ccccc1 | C | 15.639 |
| O=C(CC[O-])OCCc1ccccc1 | O | 16.107 |

## COC(=O)C1C=CCC=C1

| ion formed | atom | deprotonation enthalpy (eV) |
| --- | --- | --- |
| COC(=O)[C-]1C=CCC=C1 | C | 15.092 |

## Nc1cc([N+](=O)[O-])n[nH]1

| ion formed | atom | deprotonation enthalpy (eV) |
| --- | --- | --- |
| Nc1cc([N+](=O)[O-])n[n-]1 | N | 14.382 |
| [NH-]c1cc([N+](=O)[O-])n[nH]1 | N | 14.920 |

## COc1ccnc(C(C)=O)c1

| ion formed | atom | deprotonation enthalpy (eV) |
| --- | --- | --- |
| [CH2-]C(=O)c1cc(OC)ccn1 | C | 15.704 |